Conformers of Fc1ccc([C@@H](Br)C[C@@H]2CO2)cc1 (calculated, isolated molecules, atoms numbered as in the SMILES, hydrogens last, ±0.1 kcal/mol)

| conformer | shape | ΔE (kcal/mol) |
| --- | --- | --- |
| 1 | C4-C5-C6-Br7 120°; C5-C6-C8-C9 60°; C6-C8-C9-C10 138° | 0.00 |
| 2 | C4-C5-C6-Br7 -66°; C5-C6-C8-C9 63°; C6-C8-C9-C10 -95° | 1.01 |
| 3 | C4-C5-C6-Br7 106°; C5-C6-C8-C9 173°; C6-C8-C9-C10 -91° | 1.25 |
| 4 | C4-C5-C6-Br7 126°; C5-C6-C8-C9 -63°; C6-C8-C9-C10 154° | 1.97 |
| 5 | C4-C5-C6-Br7 116°; C5-C6-C8-C9 177°; C6-C8-C9-C10 166° | 2.52 |